Bond strengths, computed (isolated molecules, 298.15 K, some bonds left out, from a machine-learned potential, ±0.02 eV):

CCC(Br)CC1CC1

{"bond": "C-Br", "radicals_formed": "CC[CH]CC1CC1 + [Br]", "bond_dissociation_enthalpy_ev": 3.148}
{"bond": "C-C", "radicals_formed": "CC[CH]Br + [CH2]C1CC1", "bond_dissociation_enthalpy_ev": 3.768}
{"bond": "C-C", "radicals_formed": "[CH3] + [CH2]C(Br)CC1CC1", "bond_dissociation_enthalpy_ev": 3.812}
{"bond": "C-C", "radicals_formed": "[CH2]C + Br[CH]CC1CC1", "bond_dissociation_enthalpy_ev": 3.869}
{"bond": "C-H", "radicals_formed": "CCC(Br)[CH]C1CC1 + [H]", "bond_dissociation_enthalpy_ev": 4.102}
{"bond": "C-H", "radicals_formed": "C[CH]C(Br)CC1CC1 + [H]", "bond_dissociation_enthalpy_ev": 4.152}
{"bond": "C-C", "radicals_formed": "[CH2]C(Br)CC + [CH]1CC1", "bond_dissociation_enthalpy_ev": 4.200}
{"bond": "C-H", "radicals_formed": "CC[C](Br)CC1CC1 + [H]", "bond_dissociation_enthalpy_ev": 4.240}
{"bond": "C-H", "radicals_formed": "[CH2]CC(Br)CC1CC1 + [H]", "bond_dissociation_enthalpy_ev": 4.414}
{"bond": "C-H", "radicals_formed": "CCC(Br)C[C]1CC1 + [H]", "bond_dissociation_enthalpy_ev": 4.613}
{"bond": "C-H", "radicals_formed": "CCC(Br)CC1[CH]C1 + [H]", "bond_dissociation_enthalpy_ev": 4.722}

CCC(Br)CC1CO1

{"bond": "C-Br", "radicals_formed": "CC[CH]CC1CO1 + [Br]", "bond_dissociation_enthalpy_ev": 3.130}
{"bond": "C-C", "radicals_formed": "CC[CH]Br + [CH2]C1CO1", "bond_dissociation_enthalpy_ev": 3.793}
{"bond": "C-C", "radicals_formed": "[CH3] + [CH2]C(Br)CC1CO1", "bond_dissociation_enthalpy_ev": 3.827}
{"bond": "C-C", "radicals_formed": "[CH2]C + Br[CH]CC1CO1", "bond_dissociation_enthalpy_ev": 3.886}
{"bond": "C-C", "radicals_formed": "[CH2]C(Br)CC + [CH]1CO1", "bond_dissociation_enthalpy_ev": 4.095}
{"bond": "C-H", "radicals_formed": "CCC(Br)[CH]C1CO1 + [H]", "bond_dissociation_enthalpy_ev": 4.146}
{"bond": "C-H", "radicals_formed": "C[CH]C(Br)CC1CO1 + [H]", "bond_dissociation_enthalpy_ev": 4.159}
{"bond": "C-H", "radicals_formed": "CC[C](Br)CC1CO1 + [H]", "bond_dissociation_enthalpy_ev": 4.234}
{"bond": "C-H", "radicals_formed": "[CH2]CC(Br)CC1CO1 + [H]", "bond_dissociation_enthalpy_ev": 4.422}
{"bond": "C-H", "radicals_formed": "CCC(Br)C[C]1CO1 + [H]", "bond_dissociation_enthalpy_ev": 4.476}
{"bond": "C-H", "radicals_formed": "CCC(Br)CC1[CH]O1 + [H]", "bond_dissociation_enthalpy_ev": 4.498}

CCC(Br)P(C)C

{"bond": "C-Br", "radicals_formed": "CC[CH]P(C)C + [Br]", "bond_dissociation_enthalpy_ev": 2.944}
{"bond": "C-P", "radicals_formed": "CC[CH]Br + C[P]C", "bond_dissociation_enthalpy_ev": 3.130}
{"bond": "C-P", "radicals_formed": "CCC(Br)[P]C + [CH3]", "bond_dissociation_enthalpy_ev": 3.240}
{"bond": "C-C", "radicals_formed": "[CH2]C + CP(C)[CH]Br", "bond_dissociation_enthalpy_ev": 3.686}
{"bond": "C-C", "radicals_formed": "[CH3] + [CH2]C(Br)P(C)C", "bond_dissociation_enthalpy_ev": 3.807}
{"bond": "C-H", "radicals_formed": "CC[C](Br)P(C)C + [H]", "bond_dissociation_enthalpy_ev": 4.088}
{"bond": "C-H", "radicals_formed": "C[CH]C(Br)P(C)C + [H]", "bond_dissociation_enthalpy_ev": 4.140}
{"bond": "C-H", "radicals_formed": "[CH2]P(C)C(Br)CC + [H]", "bond_dissociation_enthalpy_ev": 4.270}
{"bond": "C-H", "radicals_formed": "[CH2]CC(Br)P(C)C + [H]", "bond_dissociation_enthalpy_ev": 4.416}

CCCC(Br)CCO

{"bond": "C-Br", "radicals_formed": "CCC[CH]CCO + [Br]", "bond_dissociation_enthalpy_ev": 3.120}
{"bond": "C-C", "radicals_formed": "[CH2]C(Br)CCC + [CH2]O", "bond_dissociation_enthalpy_ev": 3.677}
{"bond": "C-C", "radicals_formed": "[CH2]C + [CH2]C(Br)CCO", "bond_dissociation_enthalpy_ev": 3.745}
{"bond": "C-C", "radicals_formed": "[CH2]CC + OCC[CH]Br", "bond_dissociation_enthalpy_ev": 3.873}
{"bond": "C-C", "radicals_formed": "[CH3] + [CH2]CC(Br)CCO", "bond_dissociation_enthalpy_ev": 3.876}
{"bond": "C-C", "radicals_formed": "CCC[CH]Br + [CH2]CO", "bond_dissociation_enthalpy_ev": 3.879}
{"bond": "C-O", "radicals_formed": "[CH2]CC(Br)CCC + [OH]", "bond_dissociation_enthalpy_ev": 4.094}
{"bond": "C-H", "radicals_formed": "CCCC(Br)C[CH]O + [H]", "bond_dissociation_enthalpy_ev": 4.146}
{"bond": "C-H", "radicals_formed": "CC[CH]C(Br)CCO + [H]", "bond_dissociation_enthalpy_ev": 4.174}
{"bond": "C-H", "radicals_formed": "CCC[C](Br)CCO + [H]", "bond_dissociation_enthalpy_ev": 4.185}
{"bond": "C-H", "radicals_formed": "CCCC(Br)[CH]CO + [H]", "bond_dissociation_enthalpy_ev": 4.230}
{"bond": "C-H", "radicals_formed": "C[CH]CC(Br)CCO + [H]", "bond_dissociation_enthalpy_ev": 4.274}
{"bond": "C-H", "radicals_formed": "[CH2]CCC(Br)CCO + [H]", "bond_dissociation_enthalpy_ev": 4.400}
{"bond": "O-H", "radicals_formed": "CCCC(Br)CC[O] + [H]", "bond_dissociation_enthalpy_ev": 4.539}

CCCC(Br)N(C)C

{"bond": "C-Br", "radicals_formed": "CCC[CH]N(C)C + [Br]", "bond_dissociation_enthalpy_ev": 3.083}
{"bond": "C-N", "radicals_formed": "CCCC(Br)[N]C + [CH3]", "bond_dissociation_enthalpy_ev": 3.614}
{"bond": "C-N", "radicals_formed": "CCC[CH]Br + C[N]C", "bond_dissociation_enthalpy_ev": 3.701}
{"bond": "C-C", "radicals_formed": "[CH2]CC + CN(C)[CH]Br", "bond_dissociation_enthalpy_ev": 3.855}
{"bond": "C-C", "radicals_formed": "[CH3] + [CH2]CC(Br)N(C)C", "bond_dissociation_enthalpy_ev": 3.888}
{"bond": "C-H", "radicals_formed": "[CH2]N(C)C(Br)CCC + [H]", "bond_dissociation_enthalpy_ev": 4.079}
{"bond": "C-H", "radicals_formed": "CCC[C](Br)N(C)C + [H]", "bond_dissociation_enthalpy_ev": 4.231}
{"bond": "C-H", "radicals_formed": "C[CH]CC(Br)N(C)C + [H]", "bond_dissociation_enthalpy_ev": 4.290}
{"bond": "C-H", "radicals_formed": "[CH2]CCC(Br)N(C)C + [H]", "bond_dissociation_enthalpy_ev": 4.401}

CCCC(C)Br

{"bond": "C-Br", "radicals_formed": "C[CH]CCC + [Br]", "bond_dissociation_enthalpy_ev": 3.107}
{"bond": "C-C", "radicals_formed": "[CH2]C + [CH2]C(C)Br", "bond_dissociation_enthalpy_ev": 3.770}
{"bond": "C-C", "radicals_formed": "[CH2]CC + C[CH]Br", "bond_dissociation_enthalpy_ev": 3.866}
{"bond": "C-C", "radicals_formed": "CCC[CH]Br + [CH3]", "bond_dissociation_enthalpy_ev": 3.886}
{"bond": "C-C", "radicals_formed": "[CH3] + [CH2]CC(C)Br", "bond_dissociation_enthalpy_ev": 3.891}
{"bond": "C-H", "radicals_formed": "CC[CH]C(C)Br + [H]", "bond_dissociation_enthalpy_ev": 4.170}
{"bond": "C-H", "radicals_formed": "CCC[C](C)Br + [H]", "bond_dissociation_enthalpy_ev": 4.218}
{"bond": "C-H", "radicals_formed": "C[CH]CC(C)Br + [H]", "bond_dissociation_enthalpy_ev": 4.294}
{"bond": "C-H", "radicals_formed": "[CH2]C(Br)CCC + [H]", "bond_dissociation_enthalpy_ev": 4.330}
{"bond": "C-H", "radicals_formed": "[CH2]CCC(C)Br + [H]", "bond_dissociation_enthalpy_ev": 4.406}